# Reaction enthalpies from bond strengths (computed, gas phase, 298.15 K, bond dissociation enthalpies in kJ/mol, machine-learned potential, ±2 kJ/mol)

C=CC1CCCSC1 + ClCl → C=CC1CSCC(Cl)C1 + Cl: ΔH -128.3 kJ/mol
  broken: C-H in C=CC1CCCSC1 409.9, Cl-Cl in ClCl 242.0
  formed: C-Cl in C=CC1CSCC(Cl)C1 349.1, H-Cl in Cl 431.1

CCc1ccc(CCl)cc1 + O → OCCl + CCc1ccccc1: ΔH 51.4 kJ/mol
  broken: C-C in CCc1ccc(CCl)cc1 423.0, O-H in O 496.4
  formed: C-O in OCCl 395.7, C-H in CCc1ccccc1 472.3